Tautomers (calculated, isolated molecules, 298.15 K, ±0.3 to 0.8 kcal/mol)

tautomer A: tautomer B, ΔH (A to B) (kcal/mol), ΔG (A to B) (kcal/mol), B at equilibrium (%)
Brc1c[nH]c(-c2ccccc2)n1: Brc1cnc(-c2ccccc2)[nH]1, 1.4, 1.3, 10
O=C(OC(F)(F)F)c1nnc(Cl)c2c(S)nsc12: O=C(OC(F)(F)F)c1nnc(Cl)c2c(=S)[nH]sc12, 7.5, 7.5, <1
CSc1cnc(S)nc1: CSc1cnc(=S)[nH]c1, 6.9, 6.6, <1
N#CCC=NCC(N)=O: N#CCC=NCC(=N)O, 12.6, 12.9, <1
N#CCC=NCC(N)=O: N#CCC=NC=C(N)O, 14.4, 14.9, <1
O=C(Br)CCCl: OC(Br)=CCCl, 18.8, 18.6, <1